Calculated electron affinities of radicals (isolated molecules, 298.15 K, ±0.02 eV)

| radical | anion | electron affinity (eV) |
| --- | --- | --- |
| CS(=O)(=O)[C]1CNCN1 | CS(=O)(=O)[C-]1CNCN1 | 1.430 |
| CS(=O)(=O)C1C[N]CN1 | CS(=O)(=O)C1C[N-]CN1 | 1.574 |
| CS(=O)(=O)[C]1CNCO1 | CS(=O)(=O)[C-]1CNCO1 | 1.755 |
| CS(=O)(=O)C1C[N]CO1 | CS(=O)(=O)C1C[N-]CO1 | 1.894 |
| CS(=O)(=O)[C]1CNCS1 | CS(=O)(=O)[C-]1CNCS1 | 2.041 |
| CS(=O)(=O)[C]1COc2ccccc21 | CS(=O)(=O)[C-]1COc2ccccc21 | 2.141 |
| [CH2]S(=O)(=O)C1CNCO1 | [CH2-]S(=O)(=O)C1CNCO1 | 2.416 |
| [CH2]S(=O)(=O)C1CNCN1 | [CH2-]S(=O)(=O)C1CNCN1 | 2.419 |
| [CH2]S(=O)(=O)C1CNCS1 | [CH2-]S(=O)(=O)C1CNCS1 | 2.614 |